# Effects of one substituent, computed (isolated molecules, 298.15 K, machine-learned potential, ±2 kJ/mol)

## Bond dissociation enthalpy

substituent: molecule; product; bond dissociation enthalpy (kJ/mol)
cyclopropyl: O=[N+]([O-])CC#CCC1CC1; [C]#CC[N+](=O)[O-] + [CH2]C1CC1; 519.8
hydroxymethyl: O=[N+]([O-])CC#CCCO; [C]#CC[N+](=O)[O-] + [CH2]CO; 541.9
isopropyl: CC(C)CC#CC[N+](=O)[O-]; [CH2]C(C)C + [C]#CC[N+](=O)[O-]; 535.5
mercapto: O=[N+]([O-])CC#CCS; [C]#CC[N+](=O)[O-] + [CH2]S; 495.0
methoxycarbonyl: COC(=O)CC#CC[N+](=O)[O-]; [CH2]C(=O)OC + [C]#CC[N+](=O)[O-]; 506.5

phenyl: Sc1cccnc1-c1ccccc1; Sc1[c]ccnc1-c1ccccc1 + [H]; 470.6
chloro: Sc1cccnc1Cl; Sc1[c]ccnc1Cl + [H]; 472.8
tert-butyl: CC(C)(C)c1ncccc1S; CC(C)(C)c1ncc[c]c1S + [H]; 465.4
isopropenyl: C=C(C)c1ncccc1S; C=C(C)c1ncc[c]c1S + [H]; 470.0
dimethoxyphosphoryl: COP(=O)(OC)c1ncccc1S; COP(=O)(OC)c1ncc[c]c1S + [H]; 471.3

## Hydrogenation of the C=N bond with [H][H]

substituent: molecule; product; reaction enthalpy (kJ/mol)
mercapto: CC(=O)CCC(=N)OCS; CC(=O)CCC(N)OCS; -55.1
methoxymethyl: COCCOC(=N)CCC(C)=O; COCCOC(N)CCC(C)=O; -44.3
H: COC(=N)CCC(C)=O; COC(N)CCC(C)=O; -55.6
phenoxy: CC(=O)CCC(=N)OCOc1ccccc1; CC(=O)CCC(N)OCOc1ccccc1; -60.9
trifluoromethoxy: CC(=O)CCC(=N)OCOC(F)(F)F; CC(=O)CCC(N)OCOC(F)(F)F; -65.5